Bond lengths and angles, computed (isolated molecules, atoms numbered as in the SMILES, hydrogens last):

**C1NC[C@@H]2[C@@H]3CCOCC[C@@H]3CO[C@@H]2N1**

bond,length (Å)
C1-N2,1.444
N2-C3,1.462
C3-C4,1.536
C4-C5,1.548
C5-C6,1.529
C6-C7,1.524
C7-O8,1.410
O8-C9,1.413
C9-C10,1.524
C10-C11,1.526
C11-C12,1.518
C12-O13,1.419
O13-C14,1.436
C14-N15,1.435
N15-C1,1.466
C14-C4,1.524
C11-C5,1.550
C1-H16,1.088
C1-H17,1.094
N2-H18,1.014
C3-H19,1.088
C3-H20,1.090
C4-H21,1.094
C5-H22,1.095
C6-H23,1.094
C6-H24,1.093
C7-H25,1.089
C7-H26,1.099
C9-H27,1.098
C9-H28,1.088
C10-H29,1.093
C10-H30,1.093
C11-H31,1.095
C12-H32,1.097
C12-H33,1.091
C14-H34,1.095
N15-H35,1.013

angle,value (degrees)
N2-C1-N15,111.5
C1-N2-C3,110.8
N2-C3-C4,112.0
C3-C4-C5,117.3
C3-C4-C14,108.7
C5-C4-C14,110.2
C4-C5-C6,111.6
C4-C5-C11,111.1
C6-C5-C11,116.0
C5-C6-C7,114.8
C6-C7-O8,115.6
C7-O8-C9,114.3
O8-C9-C10,113.1
C9-C10-C11,115.8

**C1NC[C@@H]2[C@@H]3CCOCC[C@H]3CO[C@@H]2N1**

bond,length (Å)
C1-N2,1.453
N2-C3,1.461
C3-C4,1.532
C4-C5,1.536
C5-C6,1.530
C6-C7,1.519
C7-O8,1.411
O8-C9,1.415
C9-C10,1.520
C10-C11,1.544
C11-C12,1.524
C12-O13,1.412
O13-C14,1.414
C14-N15,1.444
N15-C1,1.460
C14-C4,1.534
C11-C5,1.532
C1-H16,1.088
C1-H17,1.089
N2-H18,1.014
C3-H19,1.091
C3-H20,1.090
C4-H21,1.098
C5-H22,1.099
C6-H23,1.095
C6-H24,1.093
C7-H25,1.098
C7-H26,1.089
C9-H27,1.096
C9-H28,1.090
C10-H29,1.090
C10-H30,1.095
C11-H31,1.092
C12-H32,1.101
C12-H33,1.089
C14-H34,1.099
N15-H35,1.012

angle,value (degrees)
N2-C1-N15,116.3
C1-N2-C3,110.5
N2-C3-C4,112.7
C3-C4-C5,114.9
C3-C4-C14,109.6
C5-C4-C14,110.4
C4-C5-C6,111.6
C4-C5-C11,110.0
C6-C5-C11,113.5
C5-C6-C7,114.4
C6-C7-O8,114.6
C7-O8-C9,114.2
O8-C9-C10,113.2
C9-C10-C11,118.0

**C1NC[C@@H]2C[C@@H](CC[C@@H]3C[C@H]4CCOC[C@@H]43)C[C@H]2N1**

bond,length (Å)
C1-N2,1.458
N2-C3,1.466
C3-C4,1.518
C4-C5,1.522
C5-C6,1.557
C6-C7,1.524
C7-C8,1.524
C8-C9,1.518
C9-C10,1.561
C10-C11,1.543
C11-C12,1.514
C12-C13,1.550
C13-O14,1.425
O14-C15,1.436
C15-C16,1.515
C6-C17,1.551
C17-C18,1.518
C18-N19,1.451
N19-C1,1.464
C18-C4,1.526
C16-C9,1.558
C16-C11,1.524
C1-H20,1.092
C1-H21,1.088
N2-H22,1.013
C3-H23,1.095
C3-H24,1.090
C4-H25,1.099
C5-H26,1.090
C5-H27,1.093
C6-H28,1.092
C7-H29,1.094
C7-H30,1.096
C8-H31,1.094
C8-H32,1.093
C9-H33,1.091
C10-H34,1.089
C10-H35,1.090
C11-H36,1.091
C12-H37,1.092
C12-H38,1.090
C13-H39,1.087
C13-H40,1.095
C15-H41,1.090
C15-H42,1.095
C16-H43,1.094
C17-H44,1.096
C17-H45,1.088
C18-H46,1.099
N19-H47,1.015

angle,value (degrees)
N2-C1-N19,117.4
C1-N2-C3,112.6
N2-C3-C4,111.0
C3-C4-C5,120.4
C3-C4-C18,109.3
C5-C4-C18,101.7
C4-C5-C6,104.3
C5-C6-C7,112.1
C5-C6-C17,105.4
C7-C6-C17,112.4
C6-C7-C8,113.4
C7-C8-C9,112.6
C8-C9-C10,114.2
C8-C9-C16,115.7

**C1NC[C@@H]2C[C@@H](CC[C@@H]3C[C@H]4CCOC[C@H]43)C[C@@H]2N1**

bond,length (Å)
C1-N2,1.454
N2-C3,1.459
C3-C4,1.528
C4-C5,1.539
C5-C6,1.553
C6-C7,1.527
C7-C8,1.527
C8-C9,1.520
C9-C10,1.551
C10-C11,1.546
C11-C12,1.518
C12-C13,1.519
C13-O14,1.417
O14-C15,1.415
C15-C16,1.525
C6-C17,1.541
C17-C18,1.518
C18-N19,1.464
N19-C1,1.456
C18-C4,1.537
C16-C9,1.553
C16-C11,1.551
C1-H20,1.088
C1-H21,1.093
N2-H22,1.013
C3-H23,1.093
C3-H24,1.091
C4-H25,1.094
C5-H26,1.092
C5-H27,1.090
C6-H28,1.095
C7-H29,1.095
C7-H30,1.093
C8-H31,1.094
C8-H32,1.095
C9-H33,1.091
C10-H34,1.090
C10-H35,1.090
C11-H36,1.090
C12-H37,1.092
C12-H38,1.093
C13-H39,1.088
C13-H40,1.098
C15-H41,1.099
C15-H42,1.089
C16-H43,1.091
C17-H44,1.090
C17-H45,1.093
C18-H46,1.093
N19-H47,1.014

angle,value (degrees)
N2-C1-N19,116.4
C1-N2-C3,110.9
N2-C3-C4,113.8
C3-C4-C5,115.0
C3-C4-C18,112.2
C5-C4-C18,103.9
C4-C5-C6,106.8
C5-C6-C7,115.0
C5-C6-C17,104.2
C7-C6-C17,111.9
C6-C7-C8,115.3
C7-C8-C9,115.7
C8-C9-C10,112.7
C8-C9-C16,114.7

**C1NC[C@@H]2C[C@@H](CC[C@H]3C[C@H]4CCOC[C@H]43)C[C@@H]2N1**

bond,length (Å)
C1-N2,1.469
N2-C3,1.457
C3-C4,1.529
C4-C5,1.541
C5-C6,1.535
C6-C7,1.520
C7-C8,1.524
C8-C9,1.515
C9-C10,1.546
C10-C11,1.546
C11-C12,1.518
C12-C13,1.519
C13-O14,1.417
O14-C15,1.418
C15-C16,1.524
C6-C17,1.529
C17-C18,1.525
C18-N19,1.460
N19-C1,1.457
C18-C4,1.562
C16-C9,1.556
C16-C11,1.551
C1-H20,1.091
C1-H21,1.091
N2-H22,1.012
C3-H23,1.094
C3-H24,1.090
C4-H25,1.093
C5-H26,1.092
C5-H27,1.094
C6-H28,1.097
C7-H29,1.096
C7-H30,1.094
C8-H31,1.092
C8-H32,1.095
C9-H33,1.093
C10-H34,1.088
C10-H35,1.091
C11-H36,1.091
C12-H37,1.092
C12-H38,1.093
C13-H39,1.088
C13-H40,1.098
C15-H41,1.089
C15-H42,1.096
C16-H43,1.090
C17-H44,1.090
C17-H45,1.094
C18-H46,1.092
N19-H47,1.012

angle,value (degrees)
N2-C1-N19,115.5
C1-N2-C3,110.8
N2-C3-C4,111.8
C3-C4-C5,113.5
C3-C4-C18,109.5
C5-C4-C18,106.0
C4-C5-C6,105.7
C5-C6-C7,114.3
C5-C6-C17,102.1
C7-C6-C17,114.0
C6-C7-C8,113.7
C7-C8-C9,112.5
C8-C9-C10,120.3
C8-C9-C16,121.1

**C1NC[C@@H]2C[C@H](CC[C@@H]3C[C@@H]4CCOC[C@H]34)C[C@H]2N1**

bond,length (Å)
C1-N2,1.447
N2-C3,1.467
C3-C4,1.518
C4-C5,1.521
C5-C6,1.552
C6-C7,1.524
C7-C8,1.523
C8-C9,1.515
C9-C10,1.549
C10-C11,1.548
C11-C12,1.517
C12-C13,1.534
C13-O14,1.423
O14-C15,1.418
C15-C16,1.517
C6-C17,1.556
C17-C18,1.519
C18-N19,1.452
N19-C1,1.470
C18-C4,1.521
C16-C9,1.554
C16-C11,1.553
C1-H20,1.100
C1-H21,1.088
N2-H22,1.013
C3-H23,1.090
C3-H24,1.095
C4-H25,1.096
C5-H26,1.090
C5-H27,1.095
C6-H28,1.092
C7-H29,1.096
C7-H30,1.095
C8-H31,1.092
C8-H32,1.095
C9-H33,1.093
C10-H34,1.090
C10-H35,1.089
C11-H36,1.090
C12-H37,1.091
C12-H38,1.092
C13-H39,1.095
C13-H40,1.089
C15-H41,1.090
C15-H42,1.097
C16-H43,1.091
C17-H44,1.091
C17-H45,1.091
C18-H46,1.107
N19-H47,1.014

angle,value (degrees)
N2-C1-N19,112.8
C1-N2-C3,112.0
N2-C3-C4,111.0
C3-C4-C5,120.2
C3-C4-C18,109.7
C5-C4-C18,101.5
C4-C5-C6,104.3
C5-C6-C7,112.2
C5-C6-C17,105.3
C7-C6-C17,113.0
C6-C7-C8,113.7
C7-C8-C9,112.0
C8-C9-C10,118.0
C8-C9-C16,119.7